Calculated positions (Å), relaxed molecules. Atoms in no particular order

14
C4H8S2
C -0.097 0.254 0.783
H 1.903 0.121 1.604
H -0.943 0.942 0.804
C 1.053 0.803 1.614
H 1.389 1.763 1.224
S -1.889 0.491 -2.268
S -0.934 -2.216 -1.456
H -2.073 -2.309 -2.153
H 0.643 0.990 -1.105
H -0.444 -0.693 1.198
C -0.833 -0.475 -1.498
H 0.752 0.948 2.650
C 0.319 0.043 -0.676
H 1.155 -0.659 -0.718

Bonds of each atom but hydrogen, with their lengths:
C1: H3 1.091, C4 1.521, H10 1.091, C13 1.532
C4: C1 1.521, H2 1.090, H5 1.089, H12 1.089
S6: C11 1.625
S7: H8 1.339, C11 1.744
C11: S6 1.625, S7 1.744, C13 1.507
C13: C1 1.532, H9 1.089, C11 1.507, H14 1.092

Double bond: S6=C11

SMILES: CCCC(=S)S

Atoms in the order of the SMILES: C4, C1, C13, C11, S6, S7

17
C5H8F2O2
H -2.175 2.453 0.095
O 0.034 -1.646 -1.528
H 1.866 -2.706 -0.076
C -0.777 0.475 -0.879
C 1.379 -2.284 0.798
C 0.844 -0.894 0.591
H 0.239 -0.600 1.448
H 1.671 -0.184 0.538
H -1.830 0.213 -0.705
H -0.680 0.789 -1.922
C -1.122 2.650 -0.124
F 2.268 -2.275 1.828
F 0.365 -3.115 1.157
C 0.043 -0.782 -0.684
O -0.351 1.475 0.010
H -0.734 3.372 0.588
H -1.042 3.059 -1.135

Bonds of each atom but hydrogen, with their lengths:
O2: C14 1.208
C4: H9 1.099, H10 1.094, C14 1.513, O15 1.404
C5: H3 1.086, C6 1.504, F12 1.361, F13 1.359
C6: C5 1.504, H7 1.089, H8 1.091, C14 1.510
C11: H1 1.093, O15 1.412, H16 1.086, H17 1.094
F12: C5 1.361
F13: C5 1.359
C14: O2 1.208, C4 1.513, C6 1.510
O15: C4 1.404, C11 1.412

Double bond: O2=C14

SMILES: COCC(=O)CC(F)F

Atoms in the order of the SMILES: C11, O15, C4, C14, O2, C6, C5, F13, F12

14
C3H8BClO
H -0.834 2.470 -0.906
H 2.647 -1.285 -0.946
H -0.757 -0.944 1.240
C 1.038 -1.426 0.160
B -0.708 0.351 -0.456
H -0.829 -0.129 -1.545
H -2.402 1.757 -0.628
H 0.547 -2.168 -0.476
C 0.029 -0.424 0.673
H 0.492 0.258 1.388
O 1.992 -0.681 -0.594
Cl -1.380 2.417 1.385
C -1.370 1.755 -0.278
H 1.533 -1.951 0.982

Bonds of each atom but hydrogen, with their lengths:
C4: H8 1.094, C9 1.512, O11 1.426, H14 1.094
B5: H6 1.196, C9 1.555, C13 1.562
C9: H3 1.100, C4 1.512, B5 1.555, H10 1.091
O11: H2 0.958, C4 1.426
Cl12: C13 1.790
C13: H1 1.092, B5 1.562, H7 1.090, Cl12 1.790

SMILES: OCCBCCl

Atoms in the order of the SMILES: O11, C4, C9, B5, C13, Cl12